**Conformers (calculated, isolated molecules, atoms numbered as in the SMILES, hydrogens last, ±0.004 eV)**

C/C(=C/O)C(F)(F)F

| conformer | shape | energy above the lowest (eV) |
| --- | --- | --- |
| 1 | C2-C3-O4-H13 0°; C1-C2-C5-F6 180° | 0.000 |
| 2 | C2-C3-O4-H13 178°; C1-C2-C5-F6 -59° | 0.173 |

C/C(=C\O)C(F)(F)F

| conformer | shape | energy above the lowest (eV) |
| --- | --- | --- |
| 1 | C2-C3-O4-H13 179°; C1-C2-C5-F6 179° | 0.000 |
| 2 | C2-C3-O4-H13 0°; C1-C2-C5-F6 -180° | 0.002 |

C/C(=C/O)CC#N

| conformer | shape | energy above the lowest (eV) |
| --- | --- | --- |
| 1 | C2-C3-O4-H12 -177°; C1-C2-C5-C6 -59° | 0.000 |
| 2 | C2-C3-O4-H12 -10°; C1-C2-C5-C6 -75° | 0.069 |